Calculated reaction energies (gas phase, 298.15 K, from a machine-learned potential, ±3 kJ/mol)

reaction,type,reaction enthalpy (kJ/mol),Gibbs energy of reaction (kJ/mol)
CCOc1cccc(S)c1 + ClCl → CCOc1ccc(Cl)c(S)c1 + Cl,chlorination of the aromatic ring,-122,-118
CCOc1cccc(S)c1 + ClCl → Sc1cccc(OCCCl)c1 + Cl,chlorination of a saturated carbon,-112,-109
CCOc1cccc(S)c1 + ClCl → CCOc1cc(S)ccc1Cl + Cl,chlorination of the aromatic ring,-115,-113
CCOc1cccc(S)c1 + O[N+](=O)[O-] → CCOc1cccc(S)c1[N+](=O)[O-] + O,nitration of the aromatic ring with nitric acid,-102,-94